A distorted molecule, calculated positions (Å), displacements from the relaxed shape (Å), forces (eV/Å, ±0.009) and work on the way back, half of force times distance (eV). Atoms in the order of the SMILES, hydrogens last

C=C(C)C1=NCCO1

{"atoms": ["C", "C", "C", "C", "N", "C", "C", "O", "H", "H", "H", "H", "H", "H", "H", "H", "H"],
 "positions": [[1.408, 1.56, -1.286], [1.168, 0.428, -0.524], [2.298, -0.485, -0.12], [-0.213, 0.161, -0.048], [-1.183, 0.892, -0.167], [-2.298, 0.242, 0.458], [-1.711, -1.146, 0.955], [-0.346, -0.933, 0.735], [2.443, 1.726, -1.699], [0.554, 2.186, -1.637], [2.099, -1.417, -0.518], [3.212, -0.127, -0.568], [2.392, -0.447, 0.988], [-3.2, 0.053, -0.184], [-2.678, 0.8, 1.275], [-1.835, -1.324, 1.996], [-2.028, -1.971, 0.33]],
 "displacements": [[0.029, 0.024, 0.016], [-0.014, -0.036, 0.006], [0.019, -0.017, -0.01], [-0.031, -0.006, 0.005], [0.05, 0.044, 0.112], [0.022, 0.058, 0.013], [-0.008, -0.015, 0.012], [-0.055, 0.024, 0.022], [0.076, -0.048, -0.03], [0.0, 0.009, -0.066], [0.016, 0.066, -0.065], [-0.016, 0.007, -0.046], [0.032, 0.062, 0.013], [-0.032, 0.032, 0.033], [-0.029, -0.027, 0.014], [0.02, -0.001, -0.005], [0.005, 0.023, -0.035]],
 "forces": [[-0.282, -1.445, 0.001], [0.558, 2.181, -1.161], [-0.356, 2.299, 1.099], [3.517, -1.206, 0.759], [-3.103, 2.298, -1.457], [-1.389, -1.938, 0.005], [-0.556, 1.463, -0.971], [1.675, -1.159, -0.151], [-1.333, -0.022, 0.627], [0.966, -0.496, 0.482], [-0.266, -2.22, -0.194], [0.275, 0.176, -0.008], [0.022, -0.559, -0.768], [1.074, 0.396, 0.078], [-0.15, 0.774, 0.847], [-0.402, -0.31, 0.699], [-0.252, -0.23, 0.112]],
 "work": [[0.021], [0.047], [0.028], [0.049], [0.109], [0.071], [0.015], [0.062], [0.06], [0.018], [0.069], [0.001], [0.022], [0.01], [0.002], [0.006], [0.005]]}

Sum of the work: 0.595 eV. Energy above the relaxed shape: 0.599 eV